Calculated forces (±0.2 kcal/mol/Å), one bond to hydrogen stretched or pressed. Atoms in the order of the SMILES, hydrogens last

| molecule | bond | relaxed length (Å) | length (Å) | force on H, away from its neighbour (kcal/mol/Å) | energy above the relaxed shape (kcal/mol) |
| --- | --- | --- | --- | --- | --- |
| O[C@@H](/C=C/CCl)C1CCC1 | C10–H22 | 1.089 | 1.197 | -60.7 | 3.7 |